Calculated bond dissociation enthalpies (isolated molecules, 298.15 K, ±2 kJ/mol)

**C=CC1CCC(C#N)CC1**

bond	radicals formed	bond dissociation enthalpy (kJ/mol)
C-C	vinyl radical ([CH]=C) + N#CC1CC[CH]CC1	418.3
C-C	C=CC1CC[CH]CC1 + [C]#N	504.8
C-H	[CH]=CC1CCC(C#N)CC1 + hydrogen atom ([H])	464.6
C-H	C=[C]C1CCC(C#N)CC1 + hydrogen atom ([H])	452.9
C-H	C=C[C]1CCC(C#N)CC1 + hydrogen atom ([H])	351.6
C-H	C=CC1[CH]CC(C#N)CC1 + hydrogen atom ([H])	417.4
C-H	C=CC1C[CH]C(C#N)CC1 + hydrogen atom ([H])	419.6
C-H	C=CC1CC[C](C#N)CC1 + hydrogen atom ([H])	379.6

**O=CCC(=O)CBr**

bond	radicals formed	bond dissociation enthalpy (kJ/mol)
C-C	formyl radical ([CH]=O) + [CH2]C(=O)CBr	319.0
C-C	[CH2]C=O + O=[C]CBr	314.2
C-C	O=[C]CC=O + [CH2]Br	344.4
C-Br	[CH2]C(=O)CC=O + bromine atom ([Br])	262.5
C-H	O=[C]CC(=O)CBr + hydrogen atom ([H])	375.0
C-H	O=C[CH]C(=O)CBr + hydrogen atom ([H])	378.9
C-H	O=CCC(=O)[CH]Br + hydrogen atom ([H])	384.6

**COC1CCCC1P(=O)(O)O**

bond	radicals formed	bond dissociation enthalpy (kJ/mol)
C-O	methyl radical ([CH3]) + [O]C1CCCC1P(=O)(O)O	354.7
C-O	methoxy radical (C[O]) + O=P(O)(O)C1[CH]CCC1	359.2
C-P	COC1[CH]CCC1 + O=[P](O)O	386.5
O-P	COC1CCCC1[P](=O)O + hydroxyl radical ([OH])	511.4
C-H	[CH2]OC1CCCC1P(=O)(O)O + hydrogen atom ([H])	407.7
C-H	CO[C]1CCCC1P(=O)(O)O + hydrogen atom ([H])	395.0
C-H	COC1[CH]CCC1P(=O)(O)O + hydrogen atom ([H])	407.8
C-H	COC1C[CH]CC1P(=O)(O)O + hydrogen atom ([H])	405.8
C-H	COC1CC[CH]C1P(=O)(O)O + hydrogen atom ([H])	405.3
C-H	COC1CCC[C]1P(=O)(O)O + hydrogen atom ([H])	401.6
O-H	COC1CCCC1P([O])(=O)O + hydrogen atom ([H])	482.1

**O=C(Oc1ccccc1Nc1cncs1)c1ccccc1**

bond	radicals formed	bond dissociation enthalpy (kJ/mol)
C-O	O=[C]c1ccccc1 + [O]c1ccccc1Nc1cncs1	283.1
C-O	[O]C(=O)c1ccccc1 + [c]1ccccc1Nc1cncs1	421.6
C-N	O=C(Oc1[c]cccc1)c1ccccc1 + [NH]c1cncs1	351.3
C-N	[NH]c1ccccc1OC(=O)c1ccccc1 + [c]1cncs1	385.2
C-C	O=[C]Oc1ccccc1Nc1cncs1 + phenyl radical ([c]1ccccc1)	449.2
C-H	O=C(Oc1[c]cccc1Nc1cncs1)c1ccccc1 + hydrogen atom ([H])	479.4
C-H	O=C(Oc1c[c]ccc1Nc1cncs1)c1ccccc1 + hydrogen atom ([H])	476.3
C-H	O=C(Oc1cc[c]cc1Nc1cncs1)c1ccccc1 + hydrogen atom ([H])	473.1
C-H	O=C(Oc1ccc[c]c1Nc1cncs1)c1ccccc1 + hydrogen atom ([H])	472.6
N-H	O=C(Oc1ccccc1[N]c1cncs1)c1ccccc1 + hydrogen atom ([H])	331.9
C-H	O=C(Oc1ccccc1Nc1[c]ncs1)c1ccccc1 + hydrogen atom ([H])	480.7
C-H	O=C(Oc1ccccc1Nc1cn[c]s1)c1ccccc1 + hydrogen atom ([H])	459.3
C-H	O=C(Oc1ccccc1Nc1cncs1)c1[c]cccc1 + hydrogen atom ([H])	477.1
C-H	O=C(Oc1ccccc1Nc1cncs1)c1c[c]ccc1 + hydrogen atom ([H])	473.2
C-H	O=C(Oc1ccccc1Nc1cncs1)c1cc[c]cc1 + hydrogen atom ([H])	472.1